## Bonds broken and formed (computed, gas phase, 298.15 K, bond dissociation enthalpies in kJ/mol, ±3 kJ/mol)

CC(=O)Oc1cc(C#N)cc([N+](=O)[O-])c1 + C (methane) -> CC#N (acetonitrile) + CC(=O)Oc1cccc([N+](=O)[O-])c1: ΔH -1.2 kJ/mol
  broken: C-C in CC(=O)Oc1cc(C#N)cc([N+](=O)[O-])c1 549.4, C-H in C (methane) 438.0
  formed: C-C in CC#N (acetonitrile) 511.7, C-H in CC(=O)Oc1cccc([N+](=O)[O-])c1 476.9

CC(=O)Oc1cc(C)cc(C(C)=O)c1 + Br (hydrogen bromide) -> CC(=O)Br + CC(=O)Oc1cccc(C)c1: ΔH 13.0 kJ/mol
  broken: C-C in CC(=O)Oc1cc(C)cc(C(C)=O)c1 410.3, Br-H in Br (hydrogen bromide) 364.7
  formed: C-Br in CC(=O)Br 290.0, C-H in CC(=O)Oc1cccc(C)c1 472.0

CC(=O)Oc1cc(C)cc(S(C)(=O)=O)c1 + Cl (hydrogen chloride) -> CC(=O)Oc1cc(C)c(Cl)c(S(C)(=O)=O)c1 + [H][H] (hydrogen): ΔH 78.5 kJ/mol
  broken: C-H in CC(=O)Oc1cc(C)cc(S(C)(=O)=O)c1 482.0, Cl-H in Cl (hydrogen chloride) 431.1
  formed: C-Cl in CC(=O)Oc1cc(C)c(Cl)c(S(C)(=O)=O)c1 399.2, H-H in [H][H] (hydrogen) 435.4

CC(=O)Oc1cc(C)cc(S)c1 + C (methane) -> CC (ethane) + Cc1cc(S)cc(OC=O)c1: ΔH 42.8 kJ/mol
  broken: C-C in CC(=O)Oc1cc(C)cc(S)c1 388.8, C-H in C (methane) 438.0
  formed: C-C in CC (ethane) 376.5, C-H in Cc1cc(S)cc(OC=O)c1 407.5